Calculated bond dissociation enthalpies (isolated molecules, 298.15 K, ±2 kJ/mol)

N#CCC1COC(=O)C1

bond: radicals formed | bond dissociation enthalpy (kJ/mol)
C-C: [C]#N + [CH2]C1COC(=O)C1 | 504
C-C: [CH2]C#N + O=C1C[CH]CO1 | 338
C-H: N#C[CH]C1COC(=O)C1 + [H] | 391
C-H: N#CC[C]1COC(=O)C1 + [H] | 413
C-H: N#CCC1[CH]OC(=O)C1 + [H] | 408
C-H: N#CCC1[CH]C(=O)OC1 + [H] | 405

NC(=O)C1COC(=O)C1

C-N: [NH2] + O=[C]C1COC(=O)C1 | 421
C-C: N[C]=O + O=C1C[CH]CO1 | 356
N-H: [NH]C(=O)C1COC(=O)C1 + [H] | 473
C-H: NC(=O)[C]1COC(=O)C1 + [H] | 387
C-H: NC(=O)C1[CH]OC(=O)C1 + [H] | 408
C-H: NC(=O)C1[CH]C(=O)OC1 + [H] | 403

NC1COC(=O)C1

C-N: [NH2] + O=C1C[CH]CO1 | 356
N-H: [NH]C1COC(=O)C1 + [H] | 423
C-H: N[C]1COC(=O)C1 + [H] | 384
C-H: NC1[CH]OC(=O)C1 + [H] | 406
C-H: NC1[CH]C(=O)OC1 + [H] | 402

NCC1COC(=O)C1

C-N: [NH2] + [CH2]C1COC(=O)C1 | 364
C-C: [CH2]N + O=C1C[CH]CO1 | 342
N-H: [NH]CC1COC(=O)C1 + [H] | 418
C-H: N[CH]C1COC(=O)C1 + [H] | 386
C-H: NC[C]1COC(=O)C1 + [H] | 409
C-H: NCC1[CH]OC(=O)C1 + [H] | 408
C-H: NCC1[CH]C(=O)OC1 + [H] | 402

NCC1COC(=O)C1N

C-N: [NH2] + [CH2]C1COC(=O)C1N | 363
C-C: [CH2]N + NC1[CH]COC1=O | 350
C-N: NCC1[CH]C(=O)OC1 + [NH2] | 347
N-H: [NH]CC1COC(=O)C1N + [H] | 417
C-H: N[CH]C1COC(=O)C1N + [H] | 384
C-H: NC[C]1COC(=O)C1N + [H] | 412
C-H: NCC1[CH]OC(=O)C1N + [H] | 404
C-H: NCC1COC(=O)[C]1N + [H] | 332
N-H: [NH]C1C(=O)OCC1CN + [H] | 422

O=C1CC(B(O)O)CO1

C-B: O=C1C[CH]CO1 + O[B]O | 419
B-O: O=C1CC([B]O)CO1 + [OH] | 622
C-H: O=C1[CH]C(B(O)O)CO1 + [H] | 392
C-H: O=C1C[C](B(O)O)CO1 + [H] | 378
O-H: [O]B(O)C1COC(=O)C1 + [H] | 478
C-H: O=C1CC(B(O)O)[CH]O1 + [H] | 402

O=C1CC(Br)CO1

C-Br: O=C1C[CH]CO1 + [Br] | 283
C-H: O=C1[CH]C(Br)CO1 + [H] | 394
C-H: O=C1C[C](Br)CO1 + [H] | 407
C-H: O=C1CC(Br)[CH]O1 + [H] | 390

O=C1CC(C(F)F)CO1

C-C: O=C1C[CH]CO1 + F[CH]F | 388
C-F: O=C1CC([CH]F)CO1 + [F] | 505
C-H: O=C1[CH]C(C(F)F)CO1 + [H] | 404
C-H: O=C1C[C](C(F)F)CO1 + [H] | 416
C-H: O=C1CC([C](F)F)CO1 + [H] | 427
C-H: O=C1CC(C(F)F)[CH]O1 + [H] | 407